Bond dissociation enthalpies of O=C(C[N+](=O)[O-])c1cccc([N+](=O)[O-])c1 (calculated, isolated molecules, 298.15 K, machine-learned potential, ±3 kJ/mol):

bond: radicals formed | bond dissociation enthalpy (kJ/mol)
- C-N: [CH2]C(=O)c1cccc([N+](=O)[O-])c1 + O=[N+][O-] | 208
- C-N: O=C(C[N+](=O)[O-])c1c[c]ccc1 + O=[N+][O-] | 302
- C-C: O=[C]c1cccc([N+](=O)[O-])c1 + [CH2][N+](=O)[O-] | 335
- C-H: O=C([CH][N+](=O)[O-])c1cccc([N+](=O)[O-])c1 + hydrogen atom ([H]) | 407
- C-C: O=[C]C[N+](=O)[O-] + O=[N+]([O-])c1c[c]ccc1 | 411
- C-H: O=C(C[N+](=O)[O-])c1[c]ccc([N+](=O)[O-])c1 + hydrogen atom ([H]) | 474
- C-H: O=C(C[N+](=O)[O-])c1c[c]cc([N+](=O)[O-])c1 + hydrogen atom ([H]) | 477
- C-H: O=C(C[N+](=O)[O-])c1[c]c([N+](=O)[O-])ccc1 + hydrogen atom ([H]) | 480
- C-H: O=C(C[N+](=O)[O-])c1cc[c]c([N+](=O)[O-])c1 + hydrogen atom ([H]) | 486